Calculated positions (Å) and forces (eV/Å, ±0.009), a distorted molecule. Atoms in the order of the SMILES, hydrogens last

## C#C[C@H]1C[C@H]1/C=C\C=C

Energy above the relaxed shape: 8.410 eV

| atom | x (Å) | y (Å) | z (Å) | Fx (eV/Å) | Fy (eV/Å) | Fz (eV/Å) |
| --- | --- | --- | --- | --- | --- | --- |
| C1 | 0.344 | -2.237 | 2.877 | -4.287 | 3.859 | -2.756 |
| C2 | -0.536 | -1.472 | 2.197 | 12.465 | -10.489 | 11.117 |
| C3 | -1.330 | -0.919 | 1.433 | -9.112 | 7.877 | -9.109 |
| C4 | -1.505 | 0.717 | 1.609 | -4.164 | -4.125 | -7.451 |
| C5 | -0.793 | 0.085 | 0.203 | -5.662 | -0.133 | 5.955 |
| C6 | 0.563 | 0.207 | 0.121 | -6.142 | -4.117 | 19.256 |
| C7 | 1.096 | 0.452 | -0.844 | 16.768 | 6.105 | -20.023 |
| C8 | 0.732 | 0.754 | -2.293 | -4.843 | 0.534 | -0.053 |
| C9 | 1.404 | 1.167 | -3.436 | -4.083 | -1.629 | 8.389 |
| H10 | 0.967 | -2.737 | 3.678 | -1.191 | 1.044 | -1.504 |
| H11 | -2.313 | -1.324 | 1.062 | 1.260 | -0.142 | 0.767 |
| H12 | -0.867 | 0.904 | 2.289 | 4.137 | 2.450 | 4.781 |
| H13 | -2.544 | 1.175 | 1.460 | 1.924 | -0.810 | 0.579 |
| H14 | -1.527 | 0.207 | -0.549 | -0.078 | -0.306 | -0.913 |
| H15 | 1.050 | 0.063 | 1.280 | -0.788 | 0.326 | -3.552 |
| H16 | 2.416 | 0.615 | -0.882 | -3.556 | -0.630 | 0.567 |
| H17 | -0.539 | 0.752 | -2.321 | 3.472 | -0.187 | -0.617 |
| H18 | 2.350 | 1.161 | -3.371 | 7.131 | 0.333 | 0.611 |
| H19 | 1.082 | 1.078 | -4.324 | -3.249 | 0.042 | -6.045 |